# Proton affinities, computed (gas phase, 298.15 K, machine-learned potential, ±0.03 eV)

## CC(C)(C)C(N)C(=O)NCc1ccccc1

{"ion_formed": "CC(C)(C)C([NH3+])C(=O)NCc1ccccc1", "atom": "N", "proton_affinity_ev": 9.885}
{"ion_formed": "CC(C)(C)C(N)C(=[OH+])NCc1ccccc1", "atom": "O", "proton_affinity_ev": 9.818}

## CC(=O)c1cccc(NC(=O)CCO)c1

{"ion_formed": "CC(=O)c1cccc(NC(=[OH+])CCO)c1", "atom": "O", "proton_affinity_ev": 9.480}
{"ion_formed": "CC(=[OH+])c1cccc(NC(=O)CCO)c1", "atom": "O", "proton_affinity_ev": 9.106}

## CC(=O)Oc1cccc2cc(N(C)C)[nH]c12

{"ion_formed": "CC(=O)Oc1cccc2cc([NH+](C)C)[nH]c12", "atom": "N", "proton_affinity_ev": 9.603}
{"ion_formed": "CC(=[OH+])Oc1cccc2cc(N(C)C)[nH]c12", "atom": "O", "proton_affinity_ev": 8.910}
{"ion_formed": "CC(=O)[OH+]c1cccc2cc(N(C)C)[nH]c12", "atom": "O", "proton_affinity_ev": 8.058}

## CN(C)c1nccc(S(C)(=O)=O)n1

{"ion_formed": "CN(C)c1nccc(S(C)(=O)=O)[nH+]1", "atom": "N", "proton_affinity_ev": 9.570}
{"ion_formed": "CN(C)c1nc(S(C)(=O)=O)cc[nH+]1", "atom": "N", "proton_affinity_ev": 9.469}
{"ion_formed": "C[NH+](C)c1nccc(S(C)(=O)=O)n1", "atom": "N", "proton_affinity_ev": 9.149}
{"ion_formed": "CN(C)c1nccc(S(C)(=O)=[OH+])n1", "atom": "O", "proton_affinity_ev": 8.833}